Proton affinities (computed, isolated molecules, 298.15 K, ±2 kJ/mol):

C=CN1CCC(SC)CC1=O:

| ion formed | atom | proton affinity (kJ/mol) |
| --- | --- | --- |
| C=CN1CCC(SC)CC1=[OH+] | O | 902.8 |
| C=CN1CCC([SH+]C)CC1=O | S | 826.2 |

C=CN1CCC(c2ccccc2)CC1=O:

| ion formed | atom | proton affinity (kJ/mol) |
| --- | --- | --- |
| C=CN1CCC(c2ccccc2)CC1=[OH+] | O | 912.4 |

C=CN1CCCCC1=O:

| ion formed | atom | proton affinity (kJ/mol) |
| --- | --- | --- |
| C=CN1CCCCC1=[OH+] | O | 907.5 |